Conformers of C=C[C@H]1C[C@H]2CCC[C@@H]1C2 (computed, gas phase, atoms numbered as in the SMILES, hydrogens last, machine-learned potential, ±0.4 kJ/mol):

conformer: shape | energy above the lowest (kJ/mol)
- 1: C1-C2-C3-C4 125°; C4 on C5 axial; C3 on C9 axial | 0.0
- 2: C1-C2-C3-C4 9°; C4 on C5 axial; C3 on C9 axial | 1.6
- 3: C1-C2-C3-C4 -155°; C4 on C5 axial; C3 on C9 axial | 6.7
- 4: C1-C2-C3-C4 10° | 23.9
- 5: C1-C2-C3-C4 128° | 24.3